Reaction enthalpies from bond strengths (calculated, isolated molecules, 298.15 K, bond dissociation enthalpies in kcal/mol, machine-learned potential, ±0.5 kcal/mol):

CC(C)C1CN(C=O)CCO1 + chloromethane (CCl) → methane (C) + CC(C)C1CN(C=O)CC(Cl)O1: ΔH -8.4 kcal/mol
  broken: H-C in CC(C)C1CN(C=O)CCO1 97.4, C-Cl in chloromethane (CCl) 83.6
  formed: H-C in methane (C) 104.7, C-Cl in CC(C)C1CN(C=O)CC(Cl)O1 84.7

C=CCCC(=O)C=CS + hydrogen bromide (Br) → SC=CBr + C=CCCC=O: ΔH 15.9 kcal/mol
  broken: C-C in C=CCCC(=O)C=CS 99.5, Br-H in hydrogen bromide (Br) 87.2
  formed: C-Br in SC=CBr 81.6, C-H in C=CCCC=O 89.2